Computed enthalpies of homolysis (isolated molecules, 298.15 K, from a machine-learned potential, ±2 kJ/mol):

CSC1CCCC(NC(C)=O)O1

bond: radicals formed; enthalpy of homolysis (kJ/mol)
- N-H: CSC1CCCC([N]C(C)=O)O1 + [H] (hydrogen atom); 453
- C-H: CSC1CC[CH]C(NC(C)=O)O1 + [H] (hydrogen atom); 421
- C-H: CSC1[CH]CCC(NC(C)=O)O1 + [H] (hydrogen atom); 415
- C-H: CSC1C[CH]CC(NC(C)=O)O1 + [H] (hydrogen atom); 415
- C-H: [CH2]C(=O)NC1CCCC(SC)O1 + [H] (hydrogen atom); 412
- C-N: CSC1CCC[CH]O1 + CC([NH])=O; 412
- C-N: CSC1CCCC([NH])O1 + C[C]=O (acetyl radical); 404
- C-H: CSC1CCC[C](NC(C)=O)O1 + [H] (hydrogen atom); 402
- C-H: [CH2]SC1CCCC(NC(C)=O)O1 + [H] (hydrogen atom); 400
- C-H: CS[C]1CCCC(NC(C)=O)O1 + [H] (hydrogen atom); 391
- C-C: CSC1CCCC(N[C]=O)O1 + [CH3] (methyl radical); 372
- C-S: [CH3] (methyl radical) + CC(=O)NC1CCCC([S])O1; 319
- C-S: C[S] + CC(=O)NC1CCC[CH]O1; 308

CSNC(=S)NN

- C-H: [CH2]SNC(=S)NN + [H] (hydrogen atom); 402
- N-H: CS[N]C(=S)NN + [H] (hydrogen atom); 363
- N-H: CSNC(=S)N[NH] + [H] (hydrogen atom); 353
- N-H: CSNC(=S)[N]N + [H] (hydrogen atom); 332
- C-N: CSN[C]=S + [NH]N; 323
- C-N: CS[NH] + NN[C]=S; 305
- N-S: C[S] + [NH]C(=S)NN; 259
- C-S: [CH3] (methyl radical) + NNC(=S)N[S]; 258
- N-N: CSNC([NH])=S + [NH2] (amino radical); 257